Distorted molecules, calculated positions (bohr), relaxed positions (bohr), forces (hartree/bohr, ±0.00018) and work on the way back, half of force times distance (hartree). Atoms in the order of the SMILES, hydrogens last

Cc1ccc(/C=C/C=N\[S@@](C)=O)cc1

atom x y z x0 y0 z0 Fx Fy Fz work
C1 -6.016 -6.364 -3.971 -6.016 -6.364 -3.971 0.0004 0.0000 0.0001 0.0000
C2 -4.537 -4.557 -2.359 -4.537 -4.557 -2.359 0.0060 0.0049 -0.0130 0.0000
C3 -2.844 -2.842 -3.435 -2.844 -2.842 -3.435 -0.0106 -0.0116 0.0031 0.0000
C4 -1.501 -1.147 -1.957 -1.501 -1.147 -1.957 0.0248 0.0219 -0.0380 0.0000
C5 -1.643 -0.939 0.561 -1.813 -1.112 0.670 -0.0921 -0.0920 0.0609 0.0191
C6 -0.433 0.615 2.315 -0.433 0.615 2.315 0.0279 0.0311 0.0060 0.0000
C7 1.319 2.315 1.596 1.319 2.315 1.596 0.0063 0.0080 0.0081 0.0000
C8 2.511 3.874 3.514 2.511 3.874 3.514 0.0000 -0.0004 -0.0019 0.0000
N9 4.204 5.603 3.310 4.204 5.603 3.310 0.0007 0.0011 0.0001 0.0000
S10 5.358 6.633 0.535 5.358 6.633 0.535 -0.0004 -0.0004 0.0002 0.0000
C11 8.578 6.245 1.514 8.578 6.245 1.514 0.0006 0.0002 -0.0002 0.0000
O12 5.021 4.887 -1.615 5.021 4.887 -1.615 0.0001 0.0001 0.0001 0.0000
C13 -3.511 -2.826 1.746 -3.511 -2.826 1.746 0.0296 0.0286 -0.0288 0.0000
C14 -4.847 -4.522 0.257 -4.847 -4.522 0.257 0.0072 0.0100 0.0145 0.0000
H15 -5.176 -6.553 -5.838 -5.176 -6.553 -5.838 -0.0001 0.0001 0.0002 0.0000
H16 -7.954 -5.707 -4.213 -7.954 -5.707 -4.213 -0.0001 0.0000 0.0002 0.0000
H17 -6.098 -8.230 -3.103 -6.098 -8.230 -3.103 0.0000 0.0002 -0.0001 0.0000
H18 -2.571 -2.844 -5.461 -2.571 -2.844 -5.461 0.0005 0.0006 0.0003 0.0000
H19 -0.201 0.151 -2.852 -0.201 0.151 -2.852 0.0008 -0.0005 -0.0090 0.0000
H20 -0.878 0.475 4.315 -0.878 0.475 4.315 -0.0025 -0.0033 -0.0030 0.0000
H21 1.885 2.559 -0.345 1.885 2.559 -0.345 -0.0002 -0.0002 -0.0003 0.0000
H22 1.869 3.531 5.441 1.869 3.531 5.441 0.0000 -0.0001 0.0001 0.0000
H23 8.917 7.362 3.201 8.917 7.362 3.201 0.0000 -0.0001 -0.0001 0.0000
H24 9.744 6.892 -0.050 9.744 6.892 -0.050 -0.0003 -0.0002 0.0003 0.0000
H25 8.887 4.243 1.866 8.887 4.243 1.866 0.0000 0.0001 0.0000 0.0000
H26 -3.773 -2.832 3.775 -3.773 -2.832 3.775 0.0015 0.0016 -0.0002 0.0000
H27 -6.141 -5.841 1.136 -6.141 -5.841 1.136 0.0001 0.0003 0.0004 0.0000

Sum of the work: 0.0191 hartree. Energy above the relaxed shape: 0.0204 hartree

N#CCCC(=O)/N=C/F

atom x y z x0 y0 z0 Fx Fy Fz work
N1 1.532 4.589 3.043 1.589 4.576 3.235 -0.0099 0.0795 0.0050 -0.0003
C2 2.099 2.559 2.753 1.945 2.431 3.025 -0.0180 -0.0599 0.0075 0.0062
C3 2.190 -0.121 2.663 2.409 -0.269 2.645 0.1153 -0.0577 -0.0256 0.0171
C4 1.768 -1.169 -0.076 1.645 -1.086 -0.008 -0.0198 0.0517 0.0032 0.0035
C5 -1.045 -0.987 -0.367 -1.183 -1.025 -0.360 -0.0636 -0.0023 0.0000 0.0044
O6 -2.635 -0.940 1.433 -2.667 -0.950 1.366 0.0584 -0.0013 -0.0670 0.0013
N7 -1.793 -0.999 -3.112 -1.925 -1.227 -2.920 0.0108 -0.0079 0.0974 0.0095
C8 -3.719 0.347 -3.529 -3.545 0.337 -3.641 0.0559 -0.0093 -0.0028 0.0051
F9 -4.257 0.057 -5.856 -4.431 0.230 -5.969 -0.0543 0.0188 -0.0590 0.0097
H10 1.330 -1.342 4.107 1.332 -1.320 4.047 -0.0042 0.0199 -0.0049 0.0004
H11 4.485 -0.470 2.869 4.411 -0.633 2.956 -0.0524 0.0033 0.0040 0.0018
H12 2.687 0.025 -1.622 2.535 0.083 -1.450 -0.0127 -0.0099 0.0249 0.0028
H13 2.356 -3.026 -0.549 2.254 -3.025 -0.364 0.0067 -0.0212 0.0096 0.0005
H14 -4.464 1.966 -2.554 -4.366 1.874 -2.558 -0.0122 -0.0037 0.0076 -0.0004

Sum of the work: 0.0617 hartree. Energy above the relaxed shape: 0.0645 hartree

NC(=O)/C=C\Cl

atom x y z x0 y0 z0 Fx Fy Fz work
N1 1.153 -2.485 -0.713 1.188 -2.599 -0.732 0.0895 -0.1596 -0.1387 0.0120
C2 0.404 -1.351 1.107 0.445 -1.382 1.391 -0.0439 0.0466 0.2677 0.0364
O3 0.585 -2.238 3.509 0.642 -2.321 3.486 -0.0025 0.0175 -0.0923 0.0003
C4 -0.663 1.202 1.217 -0.654 1.200 1.164 0.0207 -0.0523 0.0198 -0.0004
C5 -0.843 2.638 -0.700 -1.074 2.702 -0.812 -0.0568 0.1096 -0.0580 0.0133
Cl6 -0.482 2.189 -3.918 -0.421 2.061 -3.942 0.0097 -0.0140 -0.0009 0.0012
H7 1.024 -1.722 -2.487 1.043 -1.824 -2.451 0.0044 -0.0125 0.0092 0.0008
H8 2.102 -4.580 -0.301 1.930 -4.331 -0.518 -0.0417 0.0914 -0.0185 0.0170
H9 -1.086 1.789 3.106 -1.195 1.950 2.987 -0.0037 0.0038 0.0021 0.0004
H10 -1.869 4.556 -0.620 -1.905 4.548 -0.575 0.0243 -0.0305 0.0098 -0.0001

Sum of the work: 0.0809 hartree. Energy above the relaxed shape: 0.0864 hartree

C=CCN(C)C(=O)CCC(=O)O

atom x y z x0 y0 z0 Fx Fy Fz work
C1 2.549 -1.821 3.645 2.500 -1.681 3.685 -0.0045 0.0096 -0.0005 0.0008
C2 2.473 -3.530 1.799 2.504 -3.495 1.944 0.0128 -0.0197 0.1517 0.0109
C3 2.038 -3.108 -0.640 2.107 -3.083 -0.842 0.0795 0.0316 -0.1284 0.0161
N4 2.004 -0.628 -1.594 2.032 -0.451 -1.589 0.0007 0.1389 0.0006 0.0123
C5 4.439 0.840 -2.153 4.456 0.752 -2.060 0.0203 -0.0946 0.0574 0.0070
C6 -0.062 1.138 -1.220 -0.086 0.971 -1.487 0.0007 -0.2067 -0.0190 0.0198
O7 -0.083 3.219 -1.858 -0.046 3.262 -1.913 0.0085 0.1124 -0.0134 0.0029
C8 -2.557 -0.552 -0.842 -2.542 -0.375 -0.869 0.0160 0.1749 0.0195 0.0153
C9 -4.698 1.454 -0.849 -4.818 1.399 -0.767 -0.0531 -0.1047 0.1530 0.0123
C10 -4.850 3.034 1.787 -4.913 2.990 1.619 -0.0059 -0.0352 -0.0749 0.0073
O11 -6.365 2.462 3.336 -6.456 2.668 3.254 -0.0031 0.0088 0.0232 0.0001
O12 -3.307 4.970 1.727 -3.142 4.786 1.814 0.0190 0.0143 0.0202 0.0011
H13 2.732 -2.087 5.627 2.771 -2.120 5.658 0.0062 -0.0204 0.0101 0.0006
H14 2.283 0.143 3.357 2.220 0.284 3.191 -0.0021 0.0178 -0.0153 0.0026
H15 2.698 -5.449 2.423 2.784 -5.446 2.503 0.0010 -0.0094 -0.0031 -0.0001
H16 0.523 -3.814 -1.483 0.385 -4.037 -1.440 -0.0697 -0.0521 -0.0232 0.0101
H17 3.696 -3.931 -1.776 3.643 -3.976 -1.889 -0.0204 -0.0002 0.0116 -0.0001
H18 5.247 -0.238 -3.679 5.413 -0.214 -3.603 0.0068 0.0109 -0.0139 0.0002
H19 4.265 2.779 -2.339 4.133 2.711 -2.559 -0.0131 0.0316 -0.0113 0.0010
H20 5.822 0.452 -0.476 5.639 0.654 -0.375 -0.0234 0.0100 -0.0258 0.0018
H21 -2.327 -1.370 0.811 -2.341 -1.397 0.912 -0.0005 -0.0455 0.0805 0.0047
H22 -2.981 -1.681 -2.200 -2.877 -1.795 -2.329 -0.0092 -0.0771 -0.0908 0.0098
H23 -4.839 2.453 -2.358 -4.798 2.635 -2.415 0.0015 0.0701 -0.0973 0.0092
H24 -6.626 0.327 -0.643 -6.540 0.285 -0.790 0.0384 0.0209 -0.0090 0.0019
H25 -2.004 4.515 0.492 -2.025 4.676 0.347 -0.0064 0.0139 -0.0019 0.0013

Sum of the work: 0.1489 hartree. Energy above the relaxed shape: 0.1451 hartree

N#C[C@@H](N)Cc1ccco1

atom x y z x0 y0 z0 Fx Fy Fz work
N1 -3.607 2.965 3.449 -3.607 2.965 3.449 -0.0006 -0.0001 0.0004 0.0000
C2 -1.719 3.121 2.358 -1.719 3.121 2.358 0.0005 0.0001 -0.0003 0.0000
C3 0.723 3.318 1.003 0.723 3.318 1.003 -0.0001 0.0006 -0.0001 0.0000
N4 2.854 2.309 2.406 2.854 2.309 2.406 0.0002 0.0001 0.0008 0.0000
C5 0.512 2.033 -1.591 0.512 2.033 -1.591 0.0006 -0.0005 0.0006 0.0000
C6 -0.135 -0.694 -1.445 -0.135 -0.694 -1.445 -0.0013 0.0005 -0.0006 0.0000
C7 -2.325 -1.990 -1.752 -2.325 -1.990 -1.752 0.0014 -0.0002 0.0002 0.0000
C8 -1.750 -4.593 -1.282 -1.750 -4.593 -1.282 -0.0007 -0.0029 0.0004 0.0000
C9 0.742 -4.676 -0.719 0.742 -4.676 -0.719 0.0521 -0.0576 0.0186 0.0000
O10 1.770 -2.318 -0.803 1.770 -2.318 -0.803 0.0026 -0.0033 0.0011 0.0000
H11 1.064 5.327 0.689 1.064 5.327 0.689 -0.0002 -0.0002 0.0000 0.0000
H12 2.926 3.062 4.161 2.926 3.062 4.161 0.0000 -0.0001 -0.0006 0.0000
H13 2.690 0.413 2.592 2.690 0.413 2.592 0.0000 -0.0002 -0.0001 0.0000
H14 2.323 2.282 -2.540 2.323 2.282 -2.540 -0.0001 0.0000 -0.0001 0.0000
H15 -0.942 2.985 -2.689 -0.942 2.985 -2.689 -0.0003 0.0000 -0.0003 0.0000
H16 -4.127 -1.187 -2.234 -4.127 -1.187 -2.234 -0.0003 0.0000 0.0000 0.0000
H17 -3.020 -6.176 -1.355 -3.020 -6.176 -1.355 0.0000 -0.0001 0.0000 0.0000
H18 2.275 -6.481 -0.154 2.021 -6.180 -0.247 -0.0540 0.0638 -0.0200 0.0174

Sum of the work: 0.0174 hartree. Energy above the relaxed shape: 0.0212 hartree

CN(C)/C=C\[C@@H](O)CC(=O)O

atom x y z x0 y0 z0 Fx Fy Fz work
C1 2.026 -5.036 0.250 2.052 -5.050 0.342 0.0412 0.0033 0.0300 0.0019
N2 1.146 -2.615 -0.529 1.142 -2.594 -0.529 -0.0043 0.0208 -0.0231 0.0002
C3 1.027 -2.485 -3.358 1.073 -2.513 -3.297 0.0272 -0.0144 0.0232 0.0015
C4 -1.305 -2.087 0.489 -1.333 -2.118 0.472 -0.0011 -0.0122 -0.0104 0.0003
C5 -1.879 0.001 1.744 -1.925 -0.062 1.797 -0.0236 -0.0278 -0.0011 0.0014
C6 -0.218 2.046 2.469 -0.216 2.094 2.498 0.0133 0.0136 0.0151 0.0006
O7 2.182 1.887 1.361 2.232 1.931 1.404 0.0164 0.0104 0.0033 0.0007
C8 -1.349 4.533 1.753 -1.396 4.627 1.744 -0.0355 0.0381 -0.0033 0.0026
C9 -1.831 4.871 -1.085 -1.879 4.865 -1.072 -0.0428 -0.0031 0.0210 0.0012
O10 -3.841 5.589 -1.952 -3.851 5.548 -1.962 0.0260 -0.0046 0.0054 -0.0001
O11 0.094 4.185 -2.463 0.108 4.277 -2.539 -0.0176 0.0165 -0.0576 0.0028
H12 2.188 -5.075 2.325 2.135 -5.065 2.395 -0.0054 0.0000 -0.0057 -0.0001
H13 0.829 -6.519 -0.316 0.815 -6.591 -0.289 -0.0161 -0.0243 -0.0111 0.0008
H14 4.005 -5.361 -0.377 3.940 -5.375 -0.406 -0.0153 0.0015 -0.0042 0.0005
H15 2.958 -2.901 -4.038 2.961 -2.882 -4.024 -0.0103 0.0043 0.0004 0.0000
H16 0.446 -0.651 -3.934 0.459 -0.652 -3.916 -0.0052 0.0140 -0.0049 -0.0001
H17 -0.221 -3.927 -4.073 -0.223 -3.939 -4.062 -0.0088 -0.0059 -0.0052 0.0000
H18 -2.763 -3.507 0.067 -2.762 -3.550 0.083 0.0030 0.0044 0.0031 -0.0001
H19 -3.817 0.094 2.377 -3.854 0.109 2.461 -0.0022 0.0049 0.0018 0.0002
H20 -0.058 2.043 4.542 -0.025 2.101 4.559 0.0023 -0.0009 -0.0015 0.0000
H21 2.431 0.166 0.764 2.394 0.196 0.742 -0.0013 -0.0092 -0.0032 -0.0001
H22 -3.204 4.914 2.738 -3.183 4.913 2.718 0.0208 -0.0077 -0.0102 0.0003
H23 -0.124 6.130 2.211 -0.094 6.124 2.307 0.0048 -0.0045 0.0074 0.0004
H24 1.390 3.596 -1.438 1.430 3.611 -1.432 0.0346 -0.0172 0.0305 0.0007

Sum of the work: 0.0159 hartree. Energy above the relaxed shape: 0.0156 hartree